Deprotonation enthalpies (computed, isolated molecules, 298.15 K, from a machine-learned potential, ±2 kJ/mol)

CC(C)C(NC(=O)c1ccccc1)C(C)C

ion formed                      atom  deprotonation enthalpy (kJ/mol)
CC(C)C([N-]C(=O)c1ccccc1)C(C)C  N     1465.0

CC(=O)OC(F)(F)F

ion formed            atom  deprotonation enthalpy (kJ/mol)
[CH2-]C(=O)OC(F)(F)F  C     1476.6

O=C(CB(O)O)NCCF

ion formed           atom  deprotonation enthalpy (kJ/mol)
O=C(CB([O-])O)NCCF   O     1438.6
O=C(CB(O)O)[N-]CCF   N     1448.2
O=C([CH-]B(O)O)NCCF  C     1472.8

CC#CCC(=O)NCC(F)(F)F

ion formed                atom  deprotonation enthalpy (kJ/mol)
CC#CCC(=O)[N-]CC(F)(F)F   N     1456.6
CC#C[CH-]C(=O)NCC(F)(F)F  C     1481.2